Conformers of Cc1ccc(CC(=O)O/N=C/C(F)(F)F)cc1 (calculated, isolated molecules, atoms numbered as in the SMILES, hydrogens last, from a machine-learned potential, ±0.004 eV)

{"conformer": "1", "shape": "C4-C5-C6-C7 61°; C5-C6-C7-O8 -102°; C6-C7-O9-N10 6°; C7-O9-N10-C11 -175°; N10-C11-C12-F13 -122°", "delta_e_ev": 0.000}
{"conformer": "2", "shape": "C4-C5-C6-C7 -119°; C5-C6-C7-O8 -104°; C6-C7-O9-N10 6°; C7-O9-N10-C11 -173°; N10-C11-C12-F13 -121°", "delta_e_ev": 0.000}
{"conformer": "3", "shape": "C4-C5-C6-C7 -122°; C5-C6-C7-O8 -104°; C6-C7-O9-N10 6°; C7-O9-N10-C11 -174°; N10-C11-C12-F13 -1°", "delta_e_ev": 0.000}
{"conformer": "4", "shape": "C4-C5-C6-C7 -119°; C5-C6-C7-O8 -102°; C6-C7-O9-N10 5°; C7-O9-N10-C11 -175°; N10-C11-C12-F13 -122°", "delta_e_ev": 0.000}
{"conformer": "5", "shape": "C4-C5-C6-C7 -118°; C5-C6-C7-O8 -103°; C6-C7-O9-N10 6°; C7-O9-N10-C11 -173°; N10-C11-C12-F13 2°", "delta_e_ev": 0.000}